Calculated isomers (gas phase, 298.15 K)

C4H7N3O3 (±0.8 kJ/mol):

isomer: ΔH relative to the lowest isomer listed (kJ/mol)
- NC(=O)C/C=N\C[N+](=O)[O-]: 15.0
- NC(=O)C/C=N/C[N+](=O)[O-]: 0.0

C13H24S (±1 kJ/mol):

- CC[C@H]1CCS[C@@H]2CCCCC[C@@H]2C1: 0.0
- CC[C@H]1CCS[C@H]2CCCCC[C@H]2C1: 0.6
- CC[C@H]1CCS[C@@H]2CCCCC[C@H]2C1: 5.3
- CC[C@H]1CCS[C@H]2CCCCC[C@@H]2C1: 1.4

C8H11BrN2O2S (±3 kJ/mol):

- NCc1cccc(S(=O)(=O)NCBr)c1: 0.0
- NCCNS(=O)(=O)c1cccc(Br)c1: 3.3
- CCc1c[nH]c(/C=C\Br)c1S(N)(=O)=O: 22.6
- CC(C)c1nc(Br)cc(S(C)(=O)=O)n1: 2.8

C16H26Si (±1.1 kJ/mol):

- C[Si](C)(C)[C@@H]1CC[C@H](Cc2ccccc2)CC1: 6.6
- C[Si](C)(C)[C@@H]1CC[C@@H](Cc2ccccc2)CC1: 0.0

C8H8N2O (±2 kJ/mol):

- C#CCCC(=O)/N=C/CC#N: 260.4
- N#Cc1cccc(OCN)c1: 69.4
- C=Cc1cccc(C(N)=O)n1: 0.0
- O=Cc1ncc(C2CC2)cn1: 159.3
- N#C[C@H]1CCC(=O)[C@H](C#N)C1: 66.4

C10H15F (±0.9 kJ/mol):

- FC[C@H]1C[C@H]1/C=C\C1CCC1: 5.8
- FC[C@H]1C[C@H]1/C=C/C1CCC1: 2.5
- FC[C@H]1C[C@@H]1/C=C\C1CCC1: 0.1
- FC[C@H]1C[C@@H]1/C=C/C1CCC1: 0.0

C13H19N5O2 (±1.3 kJ/mol):

- C[C@H](Oc1cc(NN)c(/C=N/c2ccoc2)[nH]1)N(C)C: 0.0
- C[C@H](Oc1cc(NN)c(/C=N\c2ccoc2)[nH]1)N(C)C: 15.1

C7H12O3S (±0.9 kJ/mol):

- C=CCOC/C=C\S(C)(=O)=O: 13.2
- C=CCOC/C=C/S(C)(=O)=O: 0.0